Computed heats of reaction (isolated molecules, 298.15 K, ±3 kJ/mol)

reaction                                                                                                  type                                             heat of reaction (kJ/mol)  ΔG (kJ/mol)  log10 K
CC(C)(C)c1cc(Br)oc1C(N)=O + Cl (hydrogen chloride) -> CC(C)(C)c1cc(Cl)oc1C(N)=O + Br (hydrogen bromide)   exchange of bromine for chlorine                 3.2                        3.2          -0.6
CC(C)(C)c1cc(Br)oc1C(N)=O + ClCl (chlorine) -> CC(C)(CCl)c1cc(Br)oc1C(N)=O + Cl (hydrogen chloride)       chlorination of a saturated carbon               -123.6                     -119.8       21.0
CC(C)(C)CCON=O + ClCl (chlorine) -> CC(C)(CCl)CCON=O + Cl (hydrogen chloride)                             chlorination of a saturated carbon               -121.3                     -115.7       20.3
CC(C)(C)CCON=O + ClCl (chlorine) -> CC(C)(C)C(Cl)CON=O + Cl (hydrogen chloride)                           chlorination of a saturated carbon               -120.8                     -116.2       20.4
CC(C)c1cccc(NC(=O)CC#N)c1 + O (water) -> CC(C)c1cccc(N)c1 + N#CCC(=O)O                                    hydrolysis of the C(=O)-N bond                   25.5                       16.9         -3.0
CC(C)c1cccc(NC(=O)CC#N)c1 + ClCl (chlorine) -> CC(CCl)c1cccc(NC(=O)CC#N)c1 + Cl (hydrogen chloride)       chlorination of a saturated carbon               -119.8                     -116.5       20.4
CC(=O)Nc1cocc1C(C)(C)C + O[N+](=O)[O-] (nitric acid) -> CC(=O)Nc1coc([N+](=O)[O-])c1C(C)(C)C + O (water)  nitration of the aromatic ring with nitric acid  -81.1                      -75.0        13.1
CC(=O)Nc1cocc1C(C)(C)C + ClCl (chlorine) -> CC(=O)Nc1c(C(C)(C)C)coc1Cl + Cl (hydrogen chloride)           chlorination of the aromatic ring                -108.4                     -104.7       18.3
NCCC(=O)CBr + NO (hydroxylamine) -> NCCC(CBr)=NO + O (water)                                              oxime formation                                  -49.3                      -41.3        7.2
NCCC(=O)CBr + ClCl (chlorine) -> NC(Cl)CC(=O)CBr + Cl (hydrogen chloride)                                 chlorination of a saturated carbon               -147.1                     -142.9       25.0
CSN1CC(CN)CC1=O + C (methane) -> CN (methylamine) + CSN1CC(C)CC1=O                                        exchange of groups with methane                  19.9                       11.8         -2.1
CSN1CC(CN)CC1=O + ClCl (chlorine) -> NCC1CC(=O)N(SCCl)C1 + Cl (hydrogen chloride)                         chlorination of a saturated carbon               -118.3                     -113.1       19.8
CC(=O)OCBr + N (ammonia) -> CC(=O)OCN + Br (hydrogen bromide)                                             exchange of bromine for amino                    -17.4                      -14.5        2.5
CC(=O)OCBr + C (methane) -> CC (ethane) + O=COCBr                                                         exchange of groups with methane                  44.1                       43.7         -7.7
CS(=O)C(Cl)CCCl + C (methane) -> CCCCl + CS(=O)CCl                                                        exchange of groups with methane                  27.6                       17.4         -3.0
CS(=O)C(Cl)CCCl -> CS(=O)C=CCCl + Cl (hydrogen chloride)                                                  loss of hydrogen chloride                        62.8                       17.4         -3.0
NC(=O)c1csc(CO)n1 + ClCl (chlorine) -> NC(=O)c1csc(C(O)Cl)n1 + Cl (hydrogen chloride)                     chlorination of a saturated carbon               -132.4                     -127.9       22.4
NC(=O)c1csc(CO)n1 + ClCl (chlorine) -> NC(=O)c1nc(CO)sc1Cl + Cl (hydrogen chloride)                       chlorination of the aromatic ring                -90.2                      -88.8        15.6
COCCC(=O)OCC#N + ClCl (chlorine) -> N#CCOC(=O)CCOCCl + Cl (hydrogen chloride)                             chlorination of a saturated carbon               -135.1                     -131.1       23.0
COCCC(=O)OCC#N + ClCl (chlorine) -> COCC(Cl)C(=O)OCC#N + Cl (hydrogen chloride)                           chlorination of a saturated carbon               -103.8                     -102.6       18.0
CC(C)N1CCOC(N)C1 + ClCl (chlorine) -> CC(C)N1CCOC(N)C1Cl + Cl (hydrogen chloride)                         chlorination of a saturated carbon               -148.4                     -144.2       25.3
CC(C)N1CCOC(N)C1 + ClCl (chlorine) -> CC(CCl)N1CCOC(N)C1 + Cl (hydrogen chloride)                         chlorination of a saturated carbon               -118.0                     -116.5       20.4
OCc1ccncc1Br + ClCl (chlorine) -> OCc1c(Cl)cncc1Br + Cl (hydrogen chloride)                               chlorination of the aromatic ring                -111.4                     -108.4       19.0
OCc1ccncc1Br + O[N+](=O)[O-] (nitric acid) -> O=[N+]([O-])c1nccc(CO)c1Br + O (water)                      nitration of the aromatic ring with nitric acid  -99.6                      -94.7        16.6